Conformers of C=CC[C@H]1O[C@H]1c1ccc(Cl)cc1, computed (gas phase, atoms numbered as in the SMILES, hydrogens last, from a machine-learned potential, ±0.4 kJ/mol)

conformer: shape, energy above the lowest (kJ/mol)
1: C1-C2-C3-C4 -114°; C2-C3-C4-O5 -157°; O5-C6-C7-C8 -2°, 0.00
2: C1-C2-C3-C4 112°; C2-C3-C4-O5 -164°; O5-C6-C7-C8 -3°, 0.21
3: C1-C2-C3-C4 119°; C2-C3-C4-O5 71°; O5-C6-C7-C8 -2°, 1.11
4: C1-C2-C3-C4 -10°; C2-C3-C4-O5 75°; O5-C6-C7-C8 -180°, 2.20
5: C1-C2-C3-C4 -120°; C2-C3-C4-O5 72°; O5-C6-C7-C8 -179°, 3.31